**Calculated proton affinities of CN(C)c1ccc2c(C3CC3)c[nH]c2c1 (gas phase, 298.15 K, machine-learned potential, ±0.6 kcal/mol)**

{"ion_formed": "C[NH+](C)c1ccc2c(C3CC3)c[nH]c2c1", "atom": "N", "proton_affinity_kcal_per_mol": 232.0}